Reaction enthalpies from bond strengths (calculated, isolated molecules, 298.15 K, bond dissociation enthalpies in kJ/mol, machine-learned potential, ±2 kJ/mol)

C#Cc1cscc1C#N + hydrogen sulfide, S → mercaptoacetylene, C#CS + N#Cc1ccsc1: ΔH 37 kJ/mol
  broken: C-C in C#Cc1cscc1C#N 598, S-H in hydrogen sulfide, S 380
  formed: C-S in mercaptoacetylene, C#CS 450, C-H in N#Cc1ccsc1 491